**Computed deprotonation enthalpies (isolated molecules, 298.15 K, ±0.6 kcal/mol)**

CC(C)C(NC(=O)c1ccccc1)N(C)C

ion formed: atom; deprotonation enthalpy (kcal/mol)
CC(C)C([N-]C(=O)c1ccccc1)N(C)C: N; 348.7

C=CCC(=O)CN

C=C[CH-]C(=O)CN: C; 348.9
C=CCC(=O)[CH-]N: C; 361.7
C=CCC(=O)C[NH-]: N; 382.5

CC(C)(C)c1cccc(OCC#N)c1

CC(C)(C)c1cccc(O[CH-]C#N)c1: C; 363.3